**Calculated tautomeric equilibria (isolated molecules, 298.15 K, from a machine-learned potential, ±0.04 eV)**

{"tautomer_a": "O=[N+]([O-])Cc1ccccc1", "tautomer_b": "[O-][N+](O)=Cc1ccccc1", "delta_h_a_to_b_ev": 0.322, "delta_g_a_to_b_ev": 0.335}
{"tautomer_a": "O=C(NC=Cc1ncccc1C=NO)C1CCCCCC1", "tautomer_b": "ON=Cc1cccnc1CC=NC(O)=C1CCCCCC1", "delta_h_a_to_b_ev": 1.037, "delta_g_a_to_b_ev": 1.039}
{"tautomer_a": "O=C(NC=Cc1ncccc1C=NO)C1CCCCCC1", "tautomer_b": "O=NCC1=CC=CNC1=CC=NC(O)=C1CCCCCC1", "delta_h_a_to_b_ev": 2.125, "delta_g_a_to_b_ev": 2.119}
{"tautomer_a": "O=C(NC=Cc1ncccc1C=NO)C1CCCCCC1", "tautomer_b": "O=NCc1cccnc1CC=NC(=O)C1CCCCCC1", "delta_h_a_to_b_ev": 1.351, "delta_g_a_to_b_ev": 1.325}
{"tautomer_a": "O=C(NC=Cc1ncccc1C=NO)C1CCCCCC1", "tautomer_b": "O=NCc1cccnc1C=CN=C(O)C1CCCCCC1", "delta_h_a_to_b_ev": 1.575, "delta_g_a_to_b_ev": 1.552}